**Enthalpies of homolysis of CC(=O)CC(=Cc1ccc(Cl)cc1)C1CC1, computed (isolated molecules, 298.15 K, ±0.03 eV)**

bond: radicals formed, enthalpy of homolysis (eV)
- C-C: [CH]=C(CC(C)=O)C1CC1 + Clc1cc[c]cc1, 5.101
- C-H: CC(=O)CC(=Cc1c[c]c(Cl)cc1)C1CC1 + hydrogen atom ([H]), 4.948
- C-H: CC(=O)CC(=Cc1[c]cc(Cl)cc1)C1CC1 + hydrogen atom ([H]), 4.842
- C-H: CC(=O)CC(=Cc1ccc(Cl)cc1)C1[CH]C1 + hydrogen atom ([H]), 4.698
- C-C: CC(=O)C[C]=Cc1ccc(Cl)cc1 + [CH]1CC1, 4.686
- C-H: CC(=O)CC(=[C]c1ccc(Cl)cc1)C1CC1 + hydrogen atom ([H]), 4.469
- C-Cl: CC(=O)CC(=Cc1cc[c]cc1)C1CC1 + chlorine atom ([Cl]), 4.216
- C-H: [CH2]C(=O)CC(=Cc1ccc(Cl)cc1)C1CC1 + hydrogen atom ([H]), 4.179
- C-H: CC(=O)CC(=Cc1ccc(Cl)cc1)[C]1CC1 + hydrogen atom ([H]), 4.051
- C-C: [CH2]C(C)=O + Clc1ccc(C=[C]C2CC2)cc1, 3.933
- C-C: methyl radical ([CH3]) + O=[C]CC(=Cc1ccc(Cl)cc1)C1CC1, 3.677
- C-H: CC(=O)[CH]C(=Cc1ccc(Cl)cc1)C1CC1 + hydrogen atom ([H]), 3.596
- C-C: acetyl radical (C[C]=O) + [CH2]C(=Cc1ccc(Cl)cc1)C1CC1, 2.910